Conformers (calculated, gas phase, atoms numbered as in the SMILES, hydrogens last, machine-learned potential, ±0.004 eV):

**COC(=O)c1nsc2c3c(ccc12)CCO3**

| conformer | shape | ΔE (eV) |
| --- | --- | --- |
| 1 | C1-O2-C3-O4 0°; O2-C3-C5-N6 0° | 0.000 |
| 2 | C1-O2-C3-O4 0°; O2-C3-C5-N6 -179° | 0.091 |
| 3 | C1-O2-C3-O4 -168°; O2-C3-C5-N6 33° | 0.304 |

**COC(=O)c1nsnc1NCCC(=O)[C@@H]1CC[C@@H]2OCCC[C@H]2N1**

| conformer | shape | ΔE (eV) |
| --- | --- | --- |
| 1 | C1-O2-C3-O4 0°; O2-C3-C5-N6 -3°; N8-C9-N10-C11 -7°; C9-N10-C11-C12 75°; N10-C11-C12-C13 179°; hydrogen bond N10-H···O4 2.06 Å; hydrogen bond N24-H···O14 2.18 Å | 0.000 |
| 2 | C1-O2-C3-O4 0°; O2-C3-C5-N6 -2°; N8-C9-N10-C11 -12°; C9-N10-C11-C12 148°; N10-C11-C12-C13 62°; hydrogen bond N10-H···O4 2.09 Å | 0.013 |
| 3 | C1-O2-C3-O4 0°; O2-C3-C5-N6 -5°; N8-C9-N10-C11 -12°; C9-N10-C11-C12 163°; N10-C11-C12-C13 -56°; hydrogen bond N10-H···O4 2.06 Å; hydrogen bond N24-H···O14 2.17 Å | 0.046 |
| 4 | C1-O2-C3-O4 0°; O2-C3-C5-N6 -2°; N8-C9-N10-C11 -9°; C9-N10-C11-C12 -72°; N10-C11-C12-C13 -56°; hydrogen bond N10-H···O4 2.04 Å; hydrogen bond N24-H···O14 2.13 Å | 0.050 |
| 5 | C1-O2-C3-O4 0°; O2-C3-C5-N6 -5°; N8-C9-N10-C11 -12°; C9-N10-C11-C12 170°; N10-C11-C12-C13 -55°; hydrogen bond N10-H···O4 2.07 Å | 0.121 |

**COC(=O)c1nsnc1NCCC(=O)[C@@H]1CC[C@H]2OCCC[C@@H]2N1**

| conformer | shape | ΔE (eV) |
| --- | --- | --- |
| 1 | C1-O2-C3-O4 0°; O2-C3-C5-N6 -3°; N8-C9-N10-C11 -11°; C9-N10-C11-C12 -74°; N10-C11-C12-C13 -67°; C13 on C15 equatorial; O19 on C18 equatorial; C22 on C23 equatorial; C17 on C18 equatorial; N24 on C23 equatorial; hydrogen bond N10-H···O4 2.10 Å | 0.000 |
| 2 | C1-O2-C3-O4 0°; O2-C3-C5-N6 -1°; N8-C9-N10-C11 -8°; C9-N10-C11-C12 77°; N10-C11-C12-C13 178°; C13 on C15 equatorial; O19 on C18 equatorial; C22 on C23 equatorial; C17 on C18 equatorial; N24 on C23 equatorial; hydrogen bond N10-H···O4 2.06 Å | 0.026 |
| 3 | C1-O2-C3-O4 0°; O2-C3-C5-N6 -5°; N8-C9-N10-C11 -13°; C9-N10-C11-C12 150°; N10-C11-C12-C13 66°; C13 on C15 equatorial; O19 on C18 equatorial; C22 on C23 equatorial; C17 on C18 equatorial; N24 on C23 equatorial; hydrogen bond N10-H···O4 2.10 Å | 0.039 |
| 4 | C1-O2-C3-O4 0°; O2-C3-C5-N6 -1°; N8-C9-N10-C11 -2°; C9-N10-C11-C12 -74°; N10-C11-C12-C13 -178°; C13 on C15 equatorial; O19 on C18 equatorial; C22 on C23 equatorial; C17 on C18 equatorial; N24 on C23 equatorial; hydrogen bond N10-H···O4 2.06 Å | 0.045 |
| 5 | C1-O2-C3-O4 0°; O2-C3-C5-N6 3°; N8-C9-N10-C11 12°; C9-N10-C11-C12 -174°; N10-C11-C12-C13 177°; C13 on C15 equatorial; O19 on C18 equatorial; C22 on C23 equatorial; C17 on C18 equatorial; N24 on C23 equatorial; hydrogen bond N10-H···O4 2.07 Å | 0.151 |

**COC(=O)c1oc(N(C)CBr)c(F)c1N(CBr)c1nccnn1**

| conformer | shape | ΔE (eV) |
| --- | --- | --- |
| 1 | C1-O2-C3-O4 0°; O2-C3-C5-O6 -6°; O6-C7-N8-C9 177°; C7-N8-C10-Br11 73°; C12-C14-N15-C16 -113° | 0.000 |
| 2 | C1-O2-C3-O4 0°; O2-C3-C5-O6 -5°; O6-C7-N8-C9 174°; C7-N8-C10-Br11 75°; C12-C14-N15-C16 -113° | 0.003 |
| 3 | C1-O2-C3-O4 -4°; O2-C3-C5-O6 177°; O6-C7-N8-C9 -9°; C7-N8-C10-Br11 74°; C12-C14-N15-C16 70° | 0.051 |
| 4 | C1-O2-C3-O4 1°; O2-C3-C5-O6 -1°; O6-C7-N8-C9 -178°; C7-N8-C10-Br11 -74°; C12-C14-N15-C16 66° | 0.051 |
| 5 | C1-O2-C3-O4 2°; O2-C3-C5-O6 -178°; O6-C7-N8-C9 -17°; C7-N8-C10-Br11 74°; C12-C14-N15-C16 106° | 0.066 |

**COC(=O)c1oc(Oc2ccc[nH]2)c2c(C)ccnc12**

| conformer | shape | ΔE (eV) |
| --- | --- | --- |
| 1 | C1-O2-C3-O4 0°; O2-C3-C5-O6 180°; O6-C7-O8-C9 -2°; C7-O8-C9-C10 -179° | 0.000 |
| 2 | C1-O2-C3-O4 0°; O2-C3-C5-O6 -179°; O6-C7-O8-C9 104°; C7-O8-C9-C10 -4° | 0.038 |
| 3 | C1-O2-C3-O4 0°; O2-C3-C5-O6 180°; O6-C7-O8-C9 100°; C7-O8-C9-C10 3° | 0.040 |
| 4 | C1-O2-C3-O4 0°; O2-C3-C5-O6 0°; O6-C7-O8-C9 1°; C7-O8-C9-C10 180° | 0.075 |

**COC(=O)c1occc1C(N)=O**

| conformer | shape | ΔE (eV) |
| --- | --- | --- |
| 1 | C1-O2-C3-O4 0°; O2-C3-C5-O6 1°; C8-C9-C10-N11 180°; C9-C10-N11-H18 0°; hydrogen bond N11-H···O4 1.84 Å | 0.000 |
| 2 | C1-O2-C3-O4 0°; O2-C3-C5-O6 178°; C8-C9-C10-N11 -179°; C9-C10-N11-H18 180° | 0.181 |
| 3 | C1-O2-C3-O4 5°; O2-C3-C5-O6 -163°; C8-C9-C10-N11 52°; C9-C10-N11-H18 20° | 0.323 |